**Computed bond strengths (isolated molecules, 298.15 K, machine-learned potential, ±0.5 kcal/mol)**

**C=CC(CC)OC(=O)CC(C)C**

| bond | radicals formed | bond dissociation enthalpy (kcal/mol) |
| --- | --- | --- |
| C-C | C=C[CH]OC(=O)CC(C)C + [CH2]C | 74.1 |
| C-O | C=C[CH]CC + CC(C)CC([O])=O | 76.1 |
| C-C | [CH2]C(=O)OC(C=C)CC + C[CH]C | 84.8 |
| C-H | C=C[C](CC)OC(=O)CC(C)C + [H] | 85.2 |
| C-C | C=CC(CC)OC(=O)C[CH]C + [CH3] | 89.4 |
| C-C | [CH2]C(C=C)OC(=O)CC(C)C + [CH3] | 91.2 |
| C-C | C=CC(CC)O[C]=O + [CH2]C(C)C | 93.1 |
| C-H | C=CC(CC)OC(=O)[CH]C(C)C + [H] | 94.4 |
| C-H | C=CC(CC)OC(=O)C[C](C)C + [H] | 97.5 |
| C-C | [CH]=C + CC[CH]OC(=O)CC(C)C | 99.3 |
| C-H | C=CC([CH]C)OC(=O)CC(C)C + [H] | 100.0 |
| C-O | C=CC([O])CC + CC(C)C[C]=O | 100.7 |
| C-H | [CH2]CC(C=C)OC(=O)CC(C)C + [H] | 101.7 |
| C-H | [CH2]C(C)CC(=O)OC(C=C)CC + [H] | 101.8 |
| C-H | C=[C]C(CC)OC(=O)CC(C)C + [H] | 109.5 |
| C-H | [CH]=CC(CC)OC(=O)CC(C)C + [H] | 111.9 |

**C#CC1C=CCCC1C(=O)O**

| bond | radicals formed | bond dissociation enthalpy (kcal/mol) |
| --- | --- | --- |
| C-H | C#C[C]1C=CCCC1C(=O)O + [H] | 77.6 |
| C-H | C#CC1C=C[CH]CC1C(=O)O + [H] | 84.4 |
| C-H | C#CC1C=CCC[C]1C(=O)O + [H] | 92.4 |
| C-C | C#CC1[CH]CCC=C1 + O=[C]O | 92.6 |
| C-H | C#CC1C=CC[CH]C1C(=O)O + [H] | 100.0 |
| C-C | [C]#C + O=C(O)C1[CH]C=CCC1 | 108.4 |
| C-O | C#CC1C=CCCC1[C]=O + [OH] | 109.2 |
| O-H | C#CC1C=CCCC1C([O])=O + [H] | 109.5 |
| C-H | C#CC1C=[C]CCC1C(=O)O + [H] | 109.8 |
| C-H | C#CC1[C]=CCCC1C(=O)O + [H] | 111.1 |
| C-H | [C]#CC1C=CCCC1C(=O)O + [H] | 133.2 |

**COP(C)(=O)OCC(N)=O**

| bond | radicals formed | bond dissociation enthalpy (kcal/mol) |
| --- | --- | --- |
| C-C | [CH2]OP(C)(=O)OC + N[C]=O | 87.8 |
| C-O | COP(C)([O])=O + [CH2]C(N)=O | 89.6 |
| C-O | [CH3] + CP([O])(=O)OCC(N)=O | 92.1 |
| C-H | COP(C)(=O)O[CH]C(N)=O + [H] | 93.7 |
| C-P | CO[P](=O)OCC(N)=O + [CH3] | 95.5 |
| C-H | [CH2]OP(C)(=O)OCC(N)=O + [H] | 100.8 |
| C-N | COP(C)(=O)OC[C]=O + [NH2] | 101.4 |
| C-H | [CH2]P(=O)(OC)OCC(N)=O + [H] | 103.7 |
| O-P | CO[P](C)=O + NC(=O)C[O] | 110.4 |
| O-P | C[O] + C[P](=O)OCC(N)=O | 110.8 |
| N-H | COP(C)(=O)OCC([NH])=O + [H] | 115.2 |